Calculated tautomeric equilibria (isolated molecules, 298.15 K, ±1.7 kJ/mol):

tautomer A: tautomer B; ΔH (A to B) (kJ/mol); ΔG (A to B) (kJ/mol); B at equilibrium (%)
[N-]=[N+]=NCC(=O)CC=O: [N-]=[NH+]N=CC(O)=CC=O; 113.7; 116.1; <1
[N-]=[N+]=NCC(=O)CC=O: [N-]=[N+]=NCC(=O)C=CO; -17.4; -12.4; >99
[N-]=[N+]=NCC(=O)CC=O: [N-]=[N+]=NC=C(O)CC=O; 19.9; 19.2; <1
C=COC(C=CC(C)=O)c1cccs1: C=COC(C=CC(=C)O)c1cccs1; 42.4; 45.2; <1